Calculated bond strengths (isolated molecules, 298.15 K, machine-learned potential, ±0.02 eV)

Fc1onc(Cl)c1Cl

| bond | radicals formed | bond dissociation enthalpy (eV) |
| --- | --- | --- |
| C-F | fluorine atom, [F] + Clc1[c]onc1Cl | 5.598 |
| C-Cl | Fc1on[c]c1Cl + chlorine atom, [Cl] | 4.265 |
| C-Cl | Fc1[c]c(Cl)no1 + chlorine atom, [Cl] | 4.379 |

Fc1oncc1Cl

| bond | radicals formed | bond dissociation enthalpy (eV) |
| --- | --- | --- |
| C-F | fluorine atom, [F] + Clc1[c]onc1 | 5.597 |
| C-Cl | Fc1[c]cno1 + chlorine atom, [Cl] | 4.345 |
| C-H | Fc1on[c]c1Cl + hydrogen atom, [H] | 5.114 |

Fc1sc(Cl)c(Br)c1Br

| bond | radicals formed | bond dissociation enthalpy (eV) |
| --- | --- | --- |
| C-F | fluorine atom, [F] + Clc1s[c]c(Br)c1Br | 5.332 |
| C-Cl | Fc1s[c]c(Br)c1Br + chlorine atom, [Cl] | 4.250 |
| C-Br | Fc1sc(Cl)[c]c1Br + bromine atom, [Br] | 3.670 |
| C-Br | Fc1[c]c(Br)c(Cl)s1 + bromine atom, [Br] | 3.656 |